## Conformers (computed, gas phase, atoms numbered as in the SMILES, hydrogens last, from a machine-learned potential, ±0.004 eV)

### NC[C@@H]1CCN(C(=O)O)C1

conformer,shape,relative energy (eV)
1,H11-N1-C2-C3 173°; N1-C2-C3-C4 -63°; C5-N6-C7-O8 180°; N6-C7-O9-H20 180°,0.000
2,H11-N1-C2-C3 67°; N1-C2-C3-C4 178°; C5-N6-C7-O8 1°; N6-C7-O9-H20 180°,0.001
3,H11-N1-C2-C3 175°; N1-C2-C3-C4 -63°; C5-N6-C7-O8 180°; N6-C7-O9-H20 -180°,0.006
4,H11-N1-C2-C3 -68°; N1-C2-C3-C4 -63°; C5-N6-C7-O8 2°; N6-C7-O9-H20 -180°,0.010
5,H11-N1-C2-C3 67°; N1-C2-C3-C4 178°; C5-N6-C7-O8 179°; N6-C7-O9-H20 -179°,0.010

### NC[C@@H]1CCN(CN)C1

conformer,shape,relative energy (eV)
1,H10-N1-C2-C3 -68°; N1-C2-C3-C4 -61°; C5-N6-C7-N8 -69°; N6-C7-N8-H21 -51°,0.000
2,H10-N1-C2-C3 64°; N1-C2-C3-C4 176°; C5-N6-C7-N8 69°; N6-C7-N8-H21 -67°,0.003
3,H10-N1-C2-C3 177°; N1-C2-C3-C4 -66°; C5-N6-C7-N8 69°; N6-C7-N8-H21 50°,0.008
4,H10-N1-C2-C3 -57°; N1-C2-C3-C4 -62°; C5-N6-C7-N8 -69°; N6-C7-N8-H21 -50°,0.009
5,H10-N1-C2-C3 -70°; N1-C2-C3-C4 -174°; C5-N6-C7-N8 -174°; N6-C7-N8-H21 -68°,0.012

### NC[C@@H]1CCN(Cc2ccccc2)C1

conformer,shape,relative energy (eV)
1,H15-N1-C2-C3 -172°; N1-C2-C3-C4 -178°; C5-N6-C7-C8 -67°; N6-C7-C8-C9 125°,0.000
2,H15-N1-C2-C3 -172°; N1-C2-C3-C4 -177°; C5-N6-C7-C8 -176°; N6-C7-C8-C9 48°,0.008
3,H15-N1-C2-C3 52°; N1-C2-C3-C4 62°; C5-N6-C7-C8 -175°; N6-C7-C8-C9 -120°,0.020
4,H15-N1-C2-C3 -180°; N1-C2-C3-C4 175°; C5-N6-C7-C8 178°; N6-C7-C8-C9 -55°,0.026
5,H15-N1-C2-C3 -178°; N1-C2-C3-C4 -65°; C5-N6-C7-C8 -177°; N6-C7-C8-C9 -117°,0.027

### NC[C@@H]1CCN(S)C1

conformer,shape,relative energy (eV)
1,H9-N1-C2-C3 175°; N1-C2-C3-C4 -172°; C5-N6-S7-H18 62°,0.000
2,H9-N1-C2-C3 66°; N1-C2-C3-C4 -64°; C5-N6-S7-H18 64°,0.001
3,H9-N1-C2-C3 79°; N1-C2-C3-C4 56°; C5-N6-S7-H18 -62°,0.011
4,H9-N1-C2-C3 -59°; N1-C2-C3-C4 -67°; C5-N6-S7-H18 -62°,0.013
5,H9-N1-C2-C3 -63°; N1-C2-C3-C4 62°; C5-N6-S7-H18 63°,0.015

### NC[C@@H]1CCN([N+](=O)[O-])C1

conformer,shape,relative energy (eV)
1,H11-N1-C2-C3 -70°; N1-C2-C3-C4 -62°; C5-N6-N7-O8 165°,0.000
2,H11-N1-C2-C3 173°; N1-C2-C3-C4 -63°; C5-N6-N7-O8 22°,0.003
3,H11-N1-C2-C3 174°; N1-C2-C3-C4 -177°; C5-N6-N7-O8 165°,0.007
4,H11-N1-C2-C3 159°; N1-C2-C3-C4 57°; C5-N6-N7-O8 165°,0.012
5,H11-N1-C2-C3 -59°; N1-C2-C3-C4 58°; C5-N6-N7-O8 -17°,0.049

### NCN1CC[C@@H](Br)C1

conformer,shape,relative energy (eV)
1,H9-N1-C2-N3 52°; N1-C2-N3-C4 68°,0.000
2,H9-N1-C2-N3 68°; N1-C2-N3-C4 173°,0.000
3,H9-N1-C2-N3 61°; N1-C2-N3-C4 -62°,0.017
4,H9-N1-C2-N3 51°; N1-C2-N3-C4 -174°,0.021
5,H9-N1-C2-N3 -171°; N1-C2-N3-C4 66°,0.023